## Tautomeric equilibria, calculated (gas phase, 298.15 K, ±0.02 eV)

{"tautomer_a": "CSc1cc(C(=O)O)n[nH]1", "tautomer_b": "CSC1=CC(C(=O)O)N=N1", "delta_h_a_to_b_ev": 1.313, "delta_g_a_to_b_ev": 1.284, "b_at_equilibrium": "<1"}
{"tautomer_a": "CSc1cc(C(=O)O)n[nH]1", "tautomer_b": "CSc1cc(C(=O)O)[nH]n1", "delta_h_a_to_b_ev": -0.093, "delta_g_a_to_b_ev": -0.096, "b_at_equilibrium": 98}
{"tautomer_a": "CSc1cc(C(=O)O)n[nH]1", "tautomer_b": "CSC1=CC(=C(O)O)N=N1", "delta_h_a_to_b_ev": 1.280, "delta_g_a_to_b_ev": 1.285, "b_at_equilibrium": "<1"}
{"tautomer_a": "C=CC=C(O)C(=O)S", "tautomer_b": "C=CCC(=O)C(=O)S", "delta_h_a_to_b_ev": 0.051, "delta_g_a_to_b_ev": 0.025, "b_at_equilibrium": 27}
{"tautomer_a": "C=CC=C(O)C(=O)S", "tautomer_b": "CC=CC(=O)C(O)=S", "delta_h_a_to_b_ev": -0.019, "delta_g_a_to_b_ev": -0.023, "b_at_equilibrium": 71}
{"tautomer_a": "C=CC=C(O)C(=O)S", "tautomer_b": "C=CC=C(O)C(O)=S", "delta_h_a_to_b_ev": 0.112, "delta_g_a_to_b_ev": 0.135, "b_at_equilibrium": "<1"}
{"tautomer_a": "C=CC=C(O)C(=O)S", "tautomer_b": "CC=CC(=O)C(=O)S", "delta_h_a_to_b_ev": -0.155, "delta_g_a_to_b_ev": -0.174, "b_at_equilibrium": ">99"}
{"tautomer_a": "CC(C)(C)CC(=N)C1CC1", "tautomer_b": "CC(C)(C)C=C(N)C1CC1", "delta_h_a_to_b_ev": 0.277, "delta_g_a_to_b_ev": 0.260, "b_at_equilibrium": "<1"}
{"tautomer_a": "CC(C)(C)CC(=N)C1CC1", "tautomer_b": "CC(C)(C)CC(N)=C1CC1", "delta_h_a_to_b_ev": 0.613, "delta_g_a_to_b_ev": 0.589, "b_at_equilibrium": "<1"}